Cube of single atoms of Mg and O, Mg17O2, computed

Start (Å):
Mg (0.01, 0.09, -0.03); Mg (2.14, -0.08, -0.10); Mg (4.34, -0.08, -0.03); Mg (4.56, 1.82, -0.04); Mg (4.55, 4.09, 0.10); Mg (2.89, 4.61, -0.03); Mg (0.72, 4.51, 0.07); Mg (-0.05, 3.14, 0.09); Mg (-0.00, 0.01, 3.42); Mg (3.20, -0.04, 4.43); Mg (4.58, 0.72, 4.53); Mg (4.52, 2.91, 4.54); Mg (3.97, 4.45, 4.62); Mg (1.79, 4.61, 4.51); Mg (0.02, 4.27, 4.54); Mg (0.10, 2.05, 4.55); O (4.39, 0.05, 2.36); Mg (4.53, 4.64, 2.31); O (-0.01, 4.48, 2.20)

Relaxed: Mg17O2
Energy released: 1174 kcal/mol, ±2%

Heated to 2200 K, 1.5 ps at each temperature: Mg14O2 and 3 Mg

* * *

Fish of single atoms of O and Si, Si7O8

Start (Å):
O (5.12, 0.08, -0.05); Si (3.52, 0.71, 0.02); O (1.85, 1.73, -0.02); Si (0.26, 2.49, -0.00); O (-1.28, 1.59, 0.10); Si (-2.51, 0.46, -0.07); O (-3.92, -0.79, -0.02); Si (-5.12, -1.81, 0.04); O (-5.15, -0.12, -0.09); Si (-5.17, 1.92, 0.07); O (-3.90, 0.75, 0.05); Si (-1.09, -1.51, 0.05); O (0.32, -2.41, 0.01); Si (1.90, -1.64, -0.06); O (3.47, -0.79, -0.05)

Relaxed: Si7O8
Energy released: 795 kcal/mol, ±2%

Relaxed positions (Å):
O -0.65 1.09 -1.89
Si 0.27 0.57 -0.70
O 1.31 1.67 -0.05
Si 1.12 2.50 1.37
O -0.36 1.92 1.93
Si -1.28 0.96 0.97
O -2.46 -2.12 0.53
Si -3.28 -1.87 -0.97
O -2.63 -0.49 -1.44
Si -2.42 1.23 -1.70
O -2.47 1.57 0.12
Si -1.35 -1.30 1.32
O 0.09 -2.02 1.25
Si 1.31 -2.18 0.09
O 1.07 -0.85 -0.85

* * *

House of single atoms of H and N, H8N8

Start (Å):
N -1.93 -0.03 -0.06
H -1.01 0.07 -0.03
N -0.06 -0.05 -0.00
H 0.73 0.01 -0.01
N 1.53 0.03 -0.05
H 1.87 0.73 -0.01
N 2.00 1.47 0.06
H 1.85 2.45 -0.00
N 1.39 3.05 -0.09
H 0.71 3.68 0.05
N 0.08 4.28 -0.04
H -0.50 3.83 0.02
N -1.08 3.29 0.02
H -1.80 2.67 -0.07
N -1.72 1.78 0.07
H -1.93 0.90 0.03

Relaxed: H2N2, H3N, H2N, HN2 and N2 (nitrogen)
Energy released: 7308 kJ/mol, ±2%

Heated to 2200 K, 1.5 ps at each temperature: 2 H3N (ammonia), H2N2 and 2 N2 (nitrogen)

* * *

Tree of single atoms of H, Na and O, Na4H4O4

Start (Å):
O (0.10, -0.08, -0.16); H (0.13, 1.77, 0.05); Na (0.01, 3.25, 0.03); O (-0.05, 5.04, 0.06); H (-0.05, 6.62, -0.04); Na (0.03, 8.33, 0.07); O (-3.56, 3.58, 0.09); H (-1.84, 2.94, -0.04); Na (1.77, 2.94, 0.03); O (3.54, 3.52, 0.05); H (-2.36, 6.42, 0.07); Na (2.39, 6.52, -0.01)

Relaxed: Na4H4O4
Energy released: 2387 kJ/mol, ±2%

Relaxed positions (Å):
O 0.60 1.96 0.24
H 0.10 1.15 0.34
Na -0.45 3.78 -0.21
O 0.40 5.84 -0.66
H 0.20 6.06 -1.57
Na -0.84 7.31 0.45
O -2.69 4.18 0.21
H -3.32 3.67 0.73
Na 2.69 2.15 0.44
O 3.81 3.99 0.18
H -2.94 5.10 0.34
Na 2.55 5.67 -0.30